# Reaction energies (computed, gas phase, 298.15 K, machine-learned potential, ±0.6 kcal/mol)

| reaction | heat of reaction (kcal/mol) | ΔG (kcal/mol) | log10 K |
| --- | --- | --- | --- |
| N#CC=CCC(N)=O + O (water) -> N#CC(O)CCC(N)=O | -7.5 | 4.1 | -3.0 |
| CSCC(C)C(=O)O + CN (methylamine) -> CNC(=O)C(C)CSC + O (water) | -7.8 | -7.1 | 5.2 |
| OCCC1COOO1 -> C=CC1COOO1 + O (water) | 9.9 | -2.1 | 1.6 |